## Electron affinities of radicals, computed (gas phase, 298.15 K, ±0.5 kcal/mol)

{"radical": "[CH2]C(=O)C1C=C(C2CC2)C1", "anion": "[CH2-]C(=O)C1C=C(C2CC2)C1", "electron_affinity_kcal_per_mol": 43.6}
{"radical": "CC(=O)[C]1C=C(C2CC2)C1", "anion": "CC(=O)[C-]1C=C(C2CC2)C1", "electron_affinity_kcal_per_mol": 33.6}
{"radical": "[CH2]C(=O)C1C=C(F)C1", "anion": "[CH2-]C(=O)C1C=C(F)C1", "electron_affinity_kcal_per_mol": 48.0}
{"radical": "CC(=O)[C]1C=C(F)C1", "anion": "CC(=O)[C-]1C=C(F)C1", "electron_affinity_kcal_per_mol": 36.3}
{"radical": "[CH2]C(=O)CC1C=C(c2ccc(Cl)cc2)C1", "anion": "[CH2-]C(=O)CC1C=C(c2ccc(Cl)cc2)C1", "electron_affinity_kcal_per_mol": 47.5}
{"radical": "CC(=O)[CH]C1C=C(c2ccc(Cl)cc2)C1", "anion": "CC(=O)[CH-]C1C=C(c2ccc(Cl)cc2)C1", "electron_affinity_kcal_per_mol": 44.9}
{"radical": "[CH2]C(=O)NC1=CC(CCO)C1", "anion": "[CH2-]C(=O)NC1=CC(CCO)C1", "electron_affinity_kcal_per_mol": 45.4}
{"radical": "CC(=O)[N]C1=CC(CCO)C1", "anion": "CC(=O)[N-]C1=CC(CCO)C1", "electron_affinity_kcal_per_mol": 57.9}
{"radical": "CC(=O)NC1=CC(CC[O])C1", "anion": "CC(=O)NC1=CC(CC[O-])C1", "electron_affinity_kcal_per_mol": 51.9}
{"radical": "[CH2]C(=O)NC1=CC(Oc2ccccc2)C1", "anion": "[CH2-]C(=O)NC1=CC(Oc2ccccc2)C1", "electron_affinity_kcal_per_mol": 49.8}
{"radical": "CC(=O)[N]C1=CC(Oc2ccccc2)C1", "anion": "CC(=O)[N-]C1=CC(Oc2ccccc2)C1", "electron_affinity_kcal_per_mol": 65.2}
{"radical": "[CH2]C(=O)NC1C=C(Br)C1", "anion": "[CH2-]C(=O)NC1C=C(Br)C1", "electron_affinity_kcal_per_mol": 41.9}
{"radical": "CC(=O)[N]C1C=C(Br)C1", "anion": "CC(=O)[N-]C1C=C(Br)C1", "electron_affinity_kcal_per_mol": 69.6}
{"radical": "[CH2]C(=O)NC1C=CC1", "anion": "[CH2-]C(=O)NC1C=CC1", "electron_affinity_kcal_per_mol": 36.9}
{"radical": "CC(=O)[N]C1C=CC1", "anion": "CC(=O)[N-]C1C=CC1", "electron_affinity_kcal_per_mol": 62.5}
{"radical": "[CH2]C(=O)OC1=CC(C#N)C1", "anion": "[CH2-]C(=O)OC1=CC(C#N)C1", "electron_affinity_kcal_per_mol": 58.3}
{"radical": "CC(=O)OC1=C[C](C#N)C1", "anion": "CC(=O)OC1=C[C-](C#N)C1", "electron_affinity_kcal_per_mol": 35.4}